# Electron affinities of radicals (computed, isolated molecules, 298.15 K, ±0.02 eV)

radical	anion	electron affinity (eV)
[NH]C(C(=O)NCF)C(F)(F)F	[NH-]C(C(=O)NCF)C(F)(F)F	2.403
N[C](C(=O)NCF)C(F)(F)F	N[C-](C(=O)NCF)C(F)(F)F	1.976
NC(C(=O)[N]CF)C(F)(F)F	NC(C(=O)[N-]CF)C(F)(F)F	3.625
NC(C(=O)[N]CO)[N+](=O)[O-]	NC(C(=O)[N-]CO)[N+](=O)[O-]	3.741
NC(C(=O)NC[O])[N+](=O)[O-]	NC(C(=O)NC[O-])[N+](=O)[O-]	3.022
N[C](C(=O)NCOC(F)(F)F)C1CO1	N[C-](C(=O)NCOC(F)(F)F)C1CO1	1.745
NC(C(=O)[N]COC(F)(F)F)C1CO1	NC(C(=O)[N-]COC(F)(F)F)C1CO1	3.690